Computed geometry (isolated molecules, Å, at the energy minimum)

28
C13H13NO
C -0.566 -1.520 0.070
H 1.547 -1.434 0.053
H 0.233 -1.306 1.993
H -1.408 3.421 0.017
H -0.007 -0.397 -2.367
C 0.817 -0.323 -1.656
C 0.734 -1.502 -0.679
H -1.327 1.306 -1.248
O 1.051 -2.951 -2.580
H -1.992 -2.177 2.891
C 0.912 -2.829 -1.389
H 2.863 0.986 -0.454
C -3.136 -1.445 1.313
C 1.882 2.704 0.373
C 0.771 0.994 -0.934
H -2.009 -0.434 2.738
C -0.664 -1.406 1.392
H 0.648 4.322 1.063
H 2.785 3.097 0.819
C 1.923 1.514 -0.344
H -1.468 -1.599 -0.530
C -1.953 -1.362 2.166
C -0.425 1.696 -0.793
N -4.054 -1.508 0.613
C -0.472 2.888 -0.077
C 0.682 3.394 0.510
H 1.737 -0.415 -2.233
H 0.897 -3.714 -0.727
SMILES: N#CC/C=C/[C@@H](C=O)Cc1ccccc1

28
C13H13NO
H 2.438 0.063 1.717
H -3.083 -0.375 2.014
O 3.554 -2.137 -0.654
H 1.009 -2.413 -0.958
H -0.780 -1.264 2.009
C -1.273 -1.040 1.072
H -3.037 -0.251 -2.266
C 1.795 -0.525 -0.308
C -1.250 -0.971 -1.325
C 0.077 2.043 0.096
H 3.948 -0.167 -0.710
C -3.208 -0.241 -0.125
C 0.837 -1.714 -0.140
C 0.229 3.493 -0.050
C -0.595 -1.257 -0.126
N 0.359 4.637 -0.152
C 1.804 0.378 0.895
C 1.071 1.479 1.073
H 1.156 2.011 2.012
H 0.164 1.584 -0.886
C -2.570 -0.536 1.075
H -0.939 1.839 0.443
H 1.496 0.050 -1.191
H 1.082 -2.241 0.783
H -4.214 0.151 -0.125
C -2.545 -0.465 -1.328
H -0.740 -1.148 -2.264
C 3.213 -0.982 -0.581
SMILES: N#CC/C=C\[C@@H](C=O)Cc1ccccc1

23
C9H12O2
H 0.992 2.187 1.001
H -0.543 -0.315 2.361
H 1.885 0.662 2.822
H -2.301 -1.161 -2.946
C 1.095 -0.031 0.881
C -2.132 0.264 -1.348
H -0.526 0.787 -2.614
H -3.760 -0.992 -1.928
H 4.029 -0.478 2.708
C 2.134 0.054 1.959
O -2.823 1.050 -0.741
C -0.643 0.503 -1.563
O -0.710 -1.625 0.845
H 3.584 -1.177 1.056
H -0.128 -0.450 -1.438
C -0.092 1.566 -0.671
C 0.672 1.343 0.401
H -0.368 2.587 -0.901
H 1.468 -0.636 0.054
C -2.675 -1.010 -1.934
H -2.317 -1.840 -1.323
C -0.148 -0.719 1.412
C 3.310 -0.568 1.907
SMILES: C=C[C@@H](C=O)/C=C\CC(C)=O

20
C6H9ClN2OS
S -0.866 -0.374 -1.894
H 0.021 -2.725 1.745
C -0.002 -1.642 1.882
O 1.343 -0.560 -0.373
C 0.063 -1.094 -0.525
H -1.121 1.953 -2.182
H 1.014 -1.269 1.967
C 1.375 0.830 -0.060
H -1.278 1.536 -0.469
C -0.703 1.354 -1.376
C 0.761 1.674 -1.164
H 2.425 1.076 0.063
Cl 0.932 3.386 -0.675
H 0.218 -2.144 -0.786
C -1.990 -1.073 0.732
H -0.553 -1.405 2.786
H 0.846 1.028 0.876
N -3.149 -1.132 0.794
N -0.652 -0.971 0.750
H 1.315 1.552 -2.091
SMILES: CN(C#N)[C@@H]1OC[C@H](Cl)CS1

40
C12H17N7O3S
H -1.090 -7.423 0.681
C -0.336 -4.092 1.117
N -0.235 -2.936 0.377
O 0.365 1.516 1.550
C -1.460 1.151 -1.389
H -1.882 -2.238 -2.712
H 1.685 1.703 -2.184
H -3.068 -0.916 -2.585
O 0.258 0.071 3.218
H 2.199 4.573 0.197
C 2.860 1.918 0.299
H -0.821 -6.505 2.268
O 0.121 -2.560 2.531
N -2.670 1.679 -1.591
C -0.866 -6.498 1.189
C 0.298 0.239 2.038
C 1.606 2.684 -1.715
N -1.623 2.883 0.008
N -2.698 2.685 -0.728
H 2.477 3.273 -1.999
H 0.719 3.188 -2.098
C -0.811 1.904 -0.395
H 3.706 2.550 0.034
H 0.288 -0.457 0.094
N -0.137 -3.941 2.400
N 0.259 -0.739 1.068
C 1.362 3.924 0.453
N 0.470 1.608 0.115
C 1.571 2.561 -0.196
H 0.443 4.390 0.103
C -2.182 -1.361 -2.143
C 0.042 -2.066 1.303
H -3.517 3.256 -0.620
H 1.313 3.833 1.536
S -0.794 -0.211 -2.249
H -2.354 -1.648 -1.110
C -0.648 -5.378 0.498
H 2.848 1.802 1.381
H 3.000 0.940 -0.161
H -0.696 -5.362 -0.582
SMILES: C=Cc1noc(NC(=O)ON(c2n[nH]nc2SC)C(C)(C)C)n1

16
C5H9NO
H 1.123 2.253 -0.336
C 1.046 0.703 1.256
H -0.923 0.836 -0.608
H -2.818 -0.277 -0.138
C -0.316 -0.049 -0.813
H 0.121 1.100 1.650
H 2.723 1.456 -0.001
H 1.653 -0.796 -0.242
H -0.158 -0.093 -1.893
N -2.373 -1.173 -0.142
H -2.897 -1.989 0.114
C -1.050 -1.318 -0.424
H 1.715 0.294 1.996
C 1.648 1.397 0.061
C 1.002 0.053 -0.095
O -0.496 -2.398 -0.385
SMILES: NC(=O)CC1CC1